Computed bond dissociation enthalpies (isolated molecules, 298.15 K, machine-learned potential, ±0.03 eV):

**Cc1ccc(CC(=C=O)S(C)(=O)=O)cc1**

bond	radicals formed	bond dissociation enthalpy (eV)
C-S	Cc1ccc(CC(=C=O)[S](=O)=O)cc1 + [CH3] (methyl radical)	3.196
C-S	Cc1ccc(C[C]=C=O)cc1 + C[S](=O)=O	3.255
C-H	Cc1ccc([CH]C(=C=O)S(C)(=O)=O)cc1 + [H] (hydrogen atom)	3.642
C-C	[CH2]c1ccc(C)cc1 + CS(=O)(=O)[C]=C=O	3.683
C-H	[CH2]c1ccc(CC(=C=O)S(C)(=O)=O)cc1 + [H] (hydrogen atom)	3.885
C-C	Cc1cc[c]cc1 + [CH2]C(=C=O)S(C)(=O)=O	4.179
C-H	[CH2]S(=O)(=O)C(=C=O)Cc1ccc(C)cc1 + [H] (hydrogen atom)	4.499
C-C	[CH3] (methyl radical) + CS(=O)(=O)C(=C=O)Cc1cc[c]cc1	4.499
C-H	Cc1[c]cc(CC(=C=O)S(C)(=O)=O)cc1 + [H] (hydrogen atom)	4.883
C-H	Cc1c[c]c(CC(=C=O)S(C)(=O)=O)cc1 + [H] (hydrogen atom)	4.883

**CC(=O)OCC(=O)Nc1cccc(Br)c1**

bond	radicals formed	bond dissociation enthalpy (eV)
C-Br	CC(=O)OCC(=O)Nc1c[c]ccc1 + [Br] (bromine atom)	3.553
C-O	CC([O])=O + [CH2]C(=O)Nc1cccc(Br)c1	3.647
C-N	CC(=O)OC[C]=O + [NH]c1cccc(Br)c1	3.706
C-C	[CH2]OC(C)=O + O=[C]Nc1cccc(Br)c1	3.750
C-H	CC(=O)O[CH]C(=O)Nc1cccc(Br)c1 + [H] (hydrogen atom)	4.007
C-C	[CH3] (methyl radical) + O=[C]OCC(=O)Nc1cccc(Br)c1	4.141
C-O	C[C]=O (acetyl radical) + [O]CC(=O)Nc1cccc(Br)c1	4.249
C-H	[CH2]C(=O)OCC(=O)Nc1cccc(Br)c1 + [H] (hydrogen atom)	4.276
N-H	CC(=O)OCC(=O)[N]c1cccc(Br)c1 + [H] (hydrogen atom)	4.425
C-N	CC(=O)OCC([NH])=O + Brc1c[c]ccc1	4.834
C-H	CC(=O)OCC(=O)Nc1c[c]cc(Br)c1 + [H] (hydrogen atom)	4.886
C-H	CC(=O)OCC(=O)Nc1[c]ccc(Br)c1 + [H] (hydrogen atom)	4.943
C-H	CC(=O)OCC(=O)Nc1[c]c(Br)ccc1 + [H] (hydrogen atom)	4.963
C-H	CC(=O)OCC(=O)Nc1cc[c]c(Br)c1 + [H] (hydrogen atom)	4.975